Spring of single atoms of Cl and Na, Na12Cl12, calculated

Start (Å):
Na (2.89, 2.14, 0.47); Cl (0.97, 3.40, 0.99); Na (-1.31, 3.30, 1.42); Cl (-2.94, 1.91, 1.83); Na (-3.41, -0.29, 2.32); Cl (-2.63, -2.29, 2.87); Na (-0.68, -3.50, 3.29); Cl (1.60, -3.15, 3.89); Na (3.04, -1.54, 4.37); Cl (3.44, 0.58, 4.79); Na (2.45, 2.47, 5.16); Cl (0.37, 3.56, 5.65); Na (-1.76, 3.00, 6.12); Cl (-3.36, 1.39, 6.67); Na (-3.43, -0.86, 7.06); Cl (-2.25, -2.87, 7.64); Na (-0.02, -3.61, 7.95); Cl (1.98, -2.77, 8.65); Na (3.31, -1.04, 9.02); Cl (3.31, 1.23, 9.49); Na (1.91, 2.99, 9.96); Cl (-0.22, 3.45, 10.37); Na (-2.27, 2.61, 10.85); Cl (-3.65, 0.73, 11.46)

Relaxed: Na12Cl12
Energy released: 1096 kJ/mol, ±2%


Stick-man of single atoms of O and Si, Si10O9

Start (Å):
Si (1.64, 0.07, 0.06); Si (0.78, 1.31, -0.01); Si (-0.75, 1.37, -0.08); Si (-1.70, -0.13, -0.05); Si (-0.89, -1.41, -0.06); Si (0.81, -1.43, -0.05); O (0.07, -3.35, -0.03); O (-0.09, -4.95, 0.02); O (-0.01, -6.67, 0.08); Si (-3.94, -0.05, 0.04); Si (-2.57, -1.21, 0.02); Si (2.55, -1.29, 0.10); Si (3.73, -0.14, -0.02); O (-2.71, -10.99, -0.01); O (-1.96, -9.92, -0.05); O (-1.16, -8.53, 0.04); O (1.13, -8.58, 0.10); O (1.99, -9.79, 0.04); O (2.80, -11.15, -0.00)

Relaxed: Si10O, 3 O2 and 2 O
Energy released: 1997 kcal/mol, ±2%


Table of single atoms of C, C22

Start (Å):
C (-3.49, -2.35, 0.00); C (-1.93, -2.28, 0.10); C (-0.22, -2.33, 0.08); C (1.54, -2.28, 0.07); C (3.06, -2.37, 0.09); C (3.43, -0.97, 0.04); C (3.44, 0.65, -0.06); C (3.49, 2.26, 0.00); C (1.77, 2.35, -0.04); C (0.11, 2.32, 0.04); C (-1.62, 2.40, -0.00); C (-3.12, 2.33, 0.03); C (-3.42, 0.88, -0.13); C (-3.43, -0.68, -0.03); C (-3.42, -2.32, -1.71); C (-3.41, -2.32, -3.44); C (-3.37, 2.22, -1.65); C (-3.43, 2.30, -3.52); C (3.49, -2.34, -1.75); C (3.42, -2.30, -3.53); C (3.34, 2.25, -1.81); C (3.41, 2.24, -3.42)

Relaxed: C22
Energy released: 1118 kcal/mol, ±2%